**Conformers, calculated (gas phase, atoms numbered as in the SMILES, hydrogens last, ±0.004 eV)**

**CO[C@]1(C#N)CCCCC[C@H]1N(CN)C(=O)N[C@@H]1CCCNC1**

| conformer | shape | relative energy (eV) |
| --- | --- | --- |
| 1 | C1-O2-C3-C4 52°; C10-C11-N12-C13 48°; C11-N12-C13-N14 -97°; N12-C13-N14-H40 175°; C11-N12-C15-O16 164°; N17 on C18 equatorial; hydrogen bond N17-H···O2 2.21 Å | 0.000 |
| 2 | C1-O2-C3-C4 61°; C10-C11-N12-C13 -137°; C11-N12-C13-N14 -121°; N12-C13-N14-H40 52°; C11-N12-C15-O16 -161°; N17 on C18 axial | 0.034 |
| 3 | C1-O2-C3-C4 35°; C10-C11-N12-C13 61°; C11-N12-C13-N14 89°; N12-C13-N14-H40 -162°; C11-N12-C15-O16 -156°; N17 on C18 equatorial | 0.104 |
| 4 | C1-O2-C3-C4 61°; C10-C11-N12-C13 63°; C11-N12-C13-N14 -107°; N12-C13-N14-H40 177°; C11-N12-C15-O16 6°; N17 on C18 axial | 0.107 |
| 5 | C1-O2-C3-C4 -39°; C10-C11-N12-C13 -123°; C11-N12-C13-N14 -37°; N12-C13-N14-H40 180°; C11-N12-C15-O16 15°; N17 on C18 equatorial | 0.246 |

**CO[C@]1(C#N)CCCCC[C@@H]1N(CN)C(=O)N[C@H]1CCCNC1**

| conformer | shape | relative energy (eV) |
| --- | --- | --- |
| 1 | C1-O2-C3-C4 61°; C10-C11-N12-C13 -63°; C11-N12-C13-N14 -138°; N12-C13-N14-H40 64°; C11-N12-C15-O16 8°; N17 on C18 equatorial; hydrogen bond N17-H···N14 2.01 Å | 0.000 |
| 2 | C1-O2-C3-C4 59°; C10-C11-N12-C13 -54°; C11-N12-C13-N14 112°; N12-C13-N14-H40 55°; C11-N12-C15-O16 -8°; N17 on C18 equatorial | 0.099 |
| 3 | C1-O2-C3-C4 -49°; C10-C11-N12-C13 133°; C11-N12-C13-N14 130°; N12-C13-N14-H40 175°; C11-N12-C15-O16 -6°; N17 on C18 equatorial; hydrogen bond N14-H···N5 2.24 Å; hydrogen bond N17-H···N14 1.96 Å | 0.206 |
| 4 | C1-O2-C3-C4 37°; C10-C11-N12-C13 -39°; C11-N12-C13-N14 -66°; N12-C13-N14-H40 -167°; C11-N12-C15-O16 -21°; N17 on C18 equatorial | 0.310 |

**CO[C@]1(C#N)CN(C)c2n[nH]nc21**

| conformer | shape | relative energy (eV) |
| --- | --- | --- |
| 1 | C1-O2-C3-C4 -62° | 0.000 |
| 2 | C1-O2-C3-C4 -173° | 0.081 |
| 3 | C1-O2-C3-C4 57° | 0.102 |
| 4 | C1-O2-C3-C4 -161° | 0.139 |

**CO[C@]1(C#N)NCCC[C@H]1OCc1ccccn1**

| conformer | shape | relative energy (eV) |
| --- | --- | --- |
| 1 | C1-O2-C3-C4 61°; C9-C10-O11-C12 -78°; C10-O11-C12-C13 -67°; O11-C12-C13-C14 -41°; O2 on C3 axial; C4 on C3 equatorial; O11 on C10 axial | 0.000 |
| 2 | C1-O2-C3-C4 61°; C9-C10-O11-C12 -119°; C10-O11-C12-C13 70°; O11-C12-C13-C14 76°; O2 on C3 axial; C4 on C3 equatorial; O11 on C10 axial | 0.052 |
| 3 | C1-O2-C3-C4 61°; C9-C10-O11-C12 -122°; C10-O11-C12-C13 178°; O11-C12-C13-C14 7°; O2 on C3 axial; C4 on C3 equatorial; O11 on C10 axial | 0.060 |
| 4 | C1-O2-C3-C4 63°; C9-C10-O11-C12 -127°; C10-O11-C12-C13 60°; O11-C12-C13-C14 -128°; O2 on C3 axial; C4 on C3 equatorial; O11 on C10 axial | 0.088 |
| 5 | C1-O2-C3-C4 61°; C9-C10-O11-C12 -162°; C10-O11-C12-C13 -122°; O11-C12-C13-C14 -157°; O2 on C3 axial; C4 on C3 equatorial; O11 on C10 axial; hydrogen bond N6-H···N18 2.22 Å | 0.095 |

**CO[C@]1(C#N)NCCC[C@@H]1OCc1ccccn1**

| conformer | shape | relative energy (eV) |
| --- | --- | --- |
| 1 | C1-O2-C3-C4 68°; C9-C10-O11-C12 165°; C10-O11-C12-C13 108°; O11-C12-C13-C14 -175°; O2 on C3 equatorial; C4 on C3 axial; O11 on C10 axial; hydrogen bond N6-H···N18 2.15 Å | 0.000 |
| 2 | C1-O2-C3-C4 58°; C9-C10-O11-C12 82°; C10-O11-C12-C13 75°; O11-C12-C13-C14 22°; O2 on C3 equatorial; C4 on C3 axial; O11 on C10 axial | 0.012 |
| 3 | C1-O2-C3-C4 61°; C9-C10-O11-C12 124°; C10-O11-C12-C13 77°; O11-C12-C13-C14 -106°; O2 on C3 equatorial; C4 on C3 axial; O11 on C10 axial | 0.112 |
| 4 | C1-O2-C3-C4 -67°; C9-C10-O11-C12 68°; C10-O11-C12-C13 164°; O11-C12-C13-C14 -10°; O2 on C3 equatorial; C4 on C3 axial; O11 on C10 axial | 0.123 |
| 5 | C1-O2-C3-C4 -69°; C9-C10-O11-C12 63°; C10-O11-C12-C13 54°; O11-C12-C13-C14 -125°; O2 on C3 equatorial; C4 on C3 axial; O11 on C10 axial | 0.180 |

**CO[C@]1(C#N)SCC[C@]1(C(C)=O)[P@](C)CO**

| conformer | shape | relative energy (eV) |
| --- | --- | --- |
| 1 | C1-O2-C3-C4 54°; C8-C9-C10-C11 169°; C8-C9-P13-C14 79°; C9-P13-C15-O16 -79°; P13-C15-O16-H32 37°; hydrogen bond O16-H···O2 1.89 Å | 0.000 |
| 2 | C1-O2-C3-C4 61°; C8-C9-C10-C11 149°; C8-C9-P13-C14 156°; C9-P13-C15-O16 -89°; P13-C15-O16-H32 -58° | 0.049 |
| 3 | C1-O2-C3-C4 61°; C8-C9-C10-C11 148°; C8-C9-P13-C14 156°; C9-P13-C15-O16 -88°; P13-C15-O16-H32 177° | 0.068 |
| 4 | C1-O2-C3-C4 55°; C8-C9-C10-C11 -20°; C8-C9-P13-C14 -171°; C9-P13-C15-O16 -72°; P13-C15-O16-H32 -56° | 0.090 |
| 5 | C1-O2-C3-C4 57°; C8-C9-C10-C11 -3°; C8-C9-P13-C14 167°; C9-P13-C15-O16 51°; P13-C15-O16-H32 57° | 0.156 |